Effects of one substituent, calculated (isolated molecules, 298.15 K, ±0.5 kcal/mol):

Bond dissociation enthalpy

{"substituent": "tert-butyl", "molecule": "CC(=O)c1ccc(C(C)(C)C)nn1", "product": "CC(=O)c1[c]cc(C(C)(C)C)nn1 + [H]", "bond_dissociation_enthalpy_kcal_per_mol": 113.2}
{"substituent": "dimethylamino", "molecule": "CC(=O)c1ccc(N(C)C)nn1", "product": "CC(=O)c1[c]cc(N(C)C)nn1 + [H]", "bond_dissociation_enthalpy_kcal_per_mol": 113.3}
{"substituent": "isopropyl", "molecule": "CC(=O)c1ccc(C(C)C)nn1", "product": "CC(=O)c1[c]cc(C(C)C)nn1 + [H]", "bond_dissociation_enthalpy_kcal_per_mol": 113.3}
{"substituent": "aminomethyl", "molecule": "CC(=O)c1ccc(CN)nn1", "product": "CC(=O)c1[c]cc(CN)nn1 + [H]", "bond_dissociation_enthalpy_kcal_per_mol": 113.4}
{"substituent": "ethyl", "molecule": "CCc1ccc(C(C)=O)nn1", "product": "CCc1c[c]c(C(C)=O)nn1 + [H]", "bond_dissociation_enthalpy_kcal_per_mol": 113.4}
{"substituent": "methyl", "molecule": "CC(=O)c1ccc(C)nn1", "product": "CC(=O)c1[c]cc(C)nn1 + [H]", "bond_dissociation_enthalpy_kcal_per_mol": 113.5}
{"substituent": "cyclopropyl", "molecule": "CC(=O)c1ccc(C2CC2)nn1", "product": "CC(=O)c1[c]cc(C2CC2)nn1 + [H]", "bond_dissociation_enthalpy_kcal_per_mol": 113.5}
{"substituent": "phenyl", "molecule": "CC(=O)c1ccc(-c2ccccc2)nn1", "product": "CC(=O)c1[c]cc(-c2ccccc2)nn1 + [H]", "bond_dissociation_enthalpy_kcal_per_mol": 113.6}
{"substituent": "benzyl", "molecule": "CC(=O)c1ccc(Cc2ccccc2)nn1", "product": "CC(=O)c1[c]cc(Cc2ccccc2)nn1 + [H]", "bond_dissociation_enthalpy_kcal_per_mol": 113.6}
{"substituent": "vinyl", "molecule": "C=Cc1ccc(C(C)=O)nn1", "product": "C=Cc1c[c]c(C(C)=O)nn1 + [H]", "bond_dissociation_enthalpy_kcal_per_mol": 113.6}
{"substituent": "H", "molecule": "CC(=O)c1cccnn1", "product": "CC(=O)c1[c]ccnn1 + [H]", "bond_dissociation_enthalpy_kcal_per_mol": 113.7}
{"substituent": "amino", "molecule": "CC(=O)c1ccc(N)nn1", "product": "CC(=O)c1[c]cc(N)nn1 + [H]", "bond_dissociation_enthalpy_kcal_per_mol": 113.7}
{"substituent": "ethynyl", "molecule": "C#Cc1ccc(C(C)=O)nn1", "product": "C#Cc1c[c]c(C(C)=O)nn1 + [H]", "bond_dissociation_enthalpy_kcal_per_mol": 113.9}
{"substituent": "methylthio", "molecule": "CSc1ccc(C(C)=O)nn1", "product": "CSc1c[c]c(C(C)=O)nn1 + [H]", "bond_dissociation_enthalpy_kcal_per_mol": 113.9}
{"substituent": "acetyl", "molecule": "CC(=O)c1ccc(C(C)=O)nn1", "product": "CC(=O)c1[c]cc(C(C)=O)nn1 + [H]", "bond_dissociation_enthalpy_kcal_per_mol": 114.0}
{"substituent": "methoxy", "molecule": "COc1ccc(C(C)=O)nn1", "product": "COc1c[c]c(C(C)=O)nn1 + [H]", "bond_dissociation_enthalpy_kcal_per_mol": 114.0}
{"substituent": "mercapto", "molecule": "CC(=O)c1ccc(S)nn1", "product": "CC(=O)c1[c]cc(S)nn1 + [H]", "bond_dissociation_enthalpy_kcal_per_mol": 114.0}
{"substituent": "bromo", "molecule": "CC(=O)c1ccc(Br)nn1", "product": "CC(=O)c1[c]cc(Br)nn1 + [H]", "bond_dissociation_enthalpy_kcal_per_mol": 114.0}
{"substituent": "methoxycarbonyl", "molecule": "COC(=O)c1ccc(C(C)=O)nn1", "product": "COC(=O)c1c[c]c(C(C)=O)nn1 + [H]", "bond_dissociation_enthalpy_kcal_per_mol": 114.1}
{"substituent": "acetamido", "molecule": "CC(=O)Nc1ccc(C(C)=O)nn1", "product": "CC(=O)Nc1c[c]c(C(C)=O)nn1 + [H]", "bond_dissociation_enthalpy_kcal_per_mol": 114.1}
{"substituent": "chloro", "molecule": "CC(=O)c1ccc(Cl)nn1", "product": "CC(=O)c1[c]cc(Cl)nn1 + [H]", "bond_dissociation_enthalpy_kcal_per_mol": 114.1}
{"substituent": "acetoxy", "molecule": "CC(=O)Oc1ccc(C(C)=O)nn1", "product": "CC(=O)Oc1c[c]c(C(C)=O)nn1 + [H]", "bond_dissociation_enthalpy_kcal_per_mol": 114.2}
{"substituent": "formyl", "molecule": "CC(=O)c1ccc(C=O)nn1", "product": "CC(=O)c1[c]cc(C=O)nn1 + [H]", "bond_dissociation_enthalpy_kcal_per_mol": 114.2}
{"substituent": "hydroxy", "molecule": "CC(=O)c1ccc(O)nn1", "product": "CC(=O)c1[c]cc(O)nn1 + [H]", "bond_dissociation_enthalpy_kcal_per_mol": 114.3}
{"substituent": "carbamoyl", "molecule": "CC(=O)c1ccc(C(N)=O)nn1", "product": "CC(=O)c1[c]cc(C(N)=O)nn1 + [H]", "bond_dissociation_enthalpy_kcal_per_mol": 114.3}
{"substituent": "hydroxymethyl", "molecule": "CC(=O)c1ccc(CO)nn1", "product": "CC(=O)c1[c]cc(CO)nn1 + [H]", "bond_dissociation_enthalpy_kcal_per_mol": 114.3}
{"substituent": "fluoro", "molecule": "CC(=O)c1ccc(F)nn1", "product": "CC(=O)c1[c]cc(F)nn1 + [H]", "bond_dissociation_enthalpy_kcal_per_mol": 114.5}
{"substituent": "methylsulfonyl", "molecule": "CC(=O)c1ccc(S(C)(=O)=O)nn1", "product": "CC(=O)c1[c]cc(S(C)(=O)=O)nn1 + [H]", "bond_dissociation_enthalpy_kcal_per_mol": 114.5}
{"substituent": "trifluoromethyl", "molecule": "CC(=O)c1ccc(C(F)(F)F)nn1", "product": "CC(=O)c1[c]cc(C(F)(F)F)nn1 + [H]", "bond_dissociation_enthalpy_kcal_per_mol": 114.6}
{"substituent": "cyano", "molecule": "CC(=O)c1ccc(C#N)nn1", "product": "CC(=O)c1[c]cc(C#N)nn1 + [H]", "bond_dissociation_enthalpy_kcal_per_mol": 114.6}
{"substituent": "carboxy", "molecule": "CC(=O)c1ccc(C(=O)O)nn1", "product": "CC(=O)c1[c]cc(C(=O)O)nn1 + [H]", "bond_dissociation_enthalpy_kcal_per_mol": 114.9}
{"substituent": "nitro", "molecule": "CC(=O)c1ccc([N+](=O)[O-])nn1", "product": "CC(=O)c1[c]cc([N+](=O)[O-])nn1 + [H]", "bond_dissociation_enthalpy_kcal_per_mol": 115.0}

{"substituent": "isopropyl", "molecule": "CC(C)c1ccc(C=O)cc1", "product": "CC(C)c1c[c]c(C=O)cc1 + [H]", "bond_dissociation_enthalpy_kcal_per_mol": 113.1}
{"substituent": "methylperoxy", "molecule": "COOc1ccc(C=O)cc1", "product": "COOc1c[c]c(C=O)cc1 + [H]", "bond_dissociation_enthalpy_kcal_per_mol": 113.2}
{"substituent": "hydroperoxy", "molecule": "O=Cc1ccc(OO)cc1", "product": "O=Cc1[c]cc(OO)cc1 + [H]", "bond_dissociation_enthalpy_kcal_per_mol": 113.2}
{"substituent": "amino", "molecule": "Nc1ccc(C=O)cc1", "product": "Nc1c[c]c(C=O)cc1 + [H]", "bond_dissociation_enthalpy_kcal_per_mol": 113.2}
{"substituent": "benzyl", "molecule": "O=Cc1ccc(Cc2ccccc2)cc1", "product": "O=Cc1[c]cc(Cc2ccccc2)cc1 + [H]", "bond_dissociation_enthalpy_kcal_per_mol": 113.2}
{"substituent": "acetamido", "molecule": "CC(=O)Nc1ccc(C=O)cc1", "product": "CC(=O)Nc1c[c]c(C=O)cc1 + [H]", "bond_dissociation_enthalpy_kcal_per_mol": 113.2}
{"substituent": "acetyl", "molecule": "CC(=O)c1ccc(C=O)cc1", "product": "CC(=O)c1c[c]c(C=O)cc1 + [H]", "bond_dissociation_enthalpy_kcal_per_mol": 113.3}
{"substituent": "dimethoxyphosphoryloxy", "molecule": "COP(=O)(OC)Oc1ccc(C=O)cc1", "product": "COP(=O)(OC)Oc1c[c]c(C=O)cc1 + [H]", "bond_dissociation_enthalpy_kcal_per_mol": 113.4}
{"substituent": "hydroxy", "molecule": "O=Cc1ccc(O)cc1", "product": "O=Cc1[c]cc(O)cc1 + [H]", "bond_dissociation_enthalpy_kcal_per_mol": 113.4}
{"substituent": "hydroxymethyl", "molecule": "O=Cc1ccc(CO)cc1", "product": "O=Cc1[c]cc(CO)cc1 + [H]", "bond_dissociation_enthalpy_kcal_per_mol": 113.5}
{"substituent": "formyl", "molecule": "O=Cc1ccc(C=O)cc1", "product": "O=Cc1[c]cc(C=O)cc1 + [H]", "bond_dissociation_enthalpy_kcal_per_mol": 113.5}
{"substituent": "carbamoyl", "molecule": "NC(=O)c1ccc(C=O)cc1", "product": "NC(=O)c1c[c]c(C=O)cc1 + [H]", "bond_dissociation_enthalpy_kcal_per_mol": 113.5}
{"substituent": "dimethoxyphosphoryl", "molecule": "COP(=O)(OC)c1ccc(C=O)cc1", "product": "COP(=O)(OC)c1c[c]c(C=O)cc1 + [H]", "bond_dissociation_enthalpy_kcal_per_mol": 113.5}
{"substituent": "phosphonooxy", "molecule": "O=Cc1ccc(OP(=O)(O)O)cc1", "product": "O=Cc1[c]cc(OP(=O)(O)O)cc1 + [H]", "bond_dissociation_enthalpy_kcal_per_mol": 113.5}
{"substituent": "phosphono", "molecule": "O=Cc1ccc(P(=O)(O)O)cc1", "product": "O=Cc1[c]cc(P(=O)(O)O)cc1 + [H]", "bond_dissociation_enthalpy_kcal_per_mol": 113.6}
{"substituent": "methoxycarbonyl", "molecule": "COC(=O)c1ccc(C=O)cc1", "product": "COC(=O)c1c[c]c(C=O)cc1 + [H]", "bond_dissociation_enthalpy_kcal_per_mol": 113.6}
{"substituent": "methylsulfonyloxy", "molecule": "CS(=O)(=O)Oc1ccc(C=O)cc1", "product": "CS(=O)(=O)Oc1c[c]c(C=O)cc1 + [H]", "bond_dissociation_enthalpy_kcal_per_mol": 113.7}
{"substituent": "methylsulfonyl", "molecule": "CS(=O)(=O)c1ccc(C=O)cc1", "product": "CS(=O)(=O)c1c[c]c(C=O)cc1 + [H]", "bond_dissociation_enthalpy_kcal_per_mol": 113.8}
{"substituent": "cyano", "molecule": "N#Cc1ccc(C=O)cc1", "product": "N#Cc1c[c]c(C=O)cc1 + [H]", "bond_dissociation_enthalpy_kcal_per_mol": 114.0}
{"substituent": "nitro", "molecule": "O=Cc1ccc([N+](=O)[O-])cc1", "product": "O=Cc1[c]cc([N+](=O)[O-])cc1 + [H]", "bond_dissociation_enthalpy_kcal_per_mol": 114.1}
{"substituent": "methyl", "molecule": "Cc1ccc(C=O)cc1", "product": "Cc1c[c]c(C=O)cc1 + [H]", "bond_dissociation_enthalpy_kcal_per_mol": 114.7}
{"substituent": "bromo", "molecule": "O=Cc1ccc(Br)cc1", "product": "O=Cc1[c]cc(Br)cc1 + [H]", "bond_dissociation_enthalpy_kcal_per_mol": 115.1}
{"substituent": "azido", "molecule": "[N-]=[N+]=Nc1ccc(C=O)cc1", "product": "[N-]=[N+]=Nc1c[c]c(C=O)cc1 + [H]", "bond_dissociation_enthalpy_kcal_per_mol": 115.1}

Oxime formation with NO

{"substituent": "methoxycarbonyl", "molecule": "COC(=O)CC(=O)COP(=O)(O)O", "product": "COC(=O)CC(COP(=O)(O)O)=NO + O", "reaction_enthalpy_kcal_per_mol": -12.2}
{"substituent": "hydroxy", "molecule": "O=C(CO)COP(=O)(O)O", "product": "O=P(O)(O)OCC(CO)=NO + O", "reaction_enthalpy_kcal_per_mol": -11.0}
{"substituent": "methoxy", "molecule": "COCC(=O)COP(=O)(O)O", "product": "COCC(COP(=O)(O)O)=NO + O", "reaction_enthalpy_kcal_per_mol": -10.2}
{"substituent": "methylthio", "molecule": "CSCC(=O)COP(=O)(O)O", "product": "CSCC(COP(=O)(O)O)=NO + O", "reaction_enthalpy_kcal_per_mol": -9.9}
{"substituent": "ethyl", "molecule": "CCCC(=O)COP(=O)(O)O", "product": "CCCC(COP(=O)(O)O)=NO + O", "reaction_enthalpy_kcal_per_mol": -9.8}
{"substituent": "methyl", "molecule": "CCC(=O)COP(=O)(O)O", "product": "CCC(COP(=O)(O)O)=NO + O", "reaction_enthalpy_kcal_per_mol": -9.4}
{"substituent": "H", "molecule": "CC(=O)COP(=O)(O)O", "product": "CC(COP(=O)(O)O)=NO + O", "reaction_enthalpy_kcal_per_mol": -7.2}